## Bond dissociation enthalpy by substituent, computed (isolated molecules, 298.15 K, ±0.5 kcal/mol)

substituent: molecule; product; bond dissociation enthalpy (kcal/mol)
- carbamoyl: CN(C)CC#CCC(N)=O; [C]#CCN(C)C + [CH2]C(N)=O; 121.3
- hydroxymethyl: CN(C)CC#CCCO; [C]#CCN(C)C + [CH2]CO; 125.2
- hydroxy: CN(C)CC#CCO; [C]#CCN(C)C + [CH2]O; 118.3
- isopropyl: CC(C)CC#CCN(C)C; [CH2]C(C)C + [C]#CCN(C)C; 124.7
- dimethylamino: CN(C)CC#CCN(C)C; [CH2]N(C)C + [C]#CCN(C)C; 115.3
- formyl: CN(C)CC#CCC=O; [C]#CCN(C)C + [CH2]C=O; 115.5
- ethynyl: C#CCC#CCN(C)C; C#C[CH2] + [C]#CCN(C)C; 109.8
- aminomethyl: CN(C)CC#CCCN; [C]#CCN(C)C + [CH2]CN; 125.0
- bromo: CN(C)CC#CCBr; [C]#CCN(C)C + [CH2]Br; 121.2
- cyclopropyl: CN(C)CC#CCC1CC1; [C]#CCN(C)C + [CH2]C1CC1; 121.4
- trifluoromethyl: CN(C)CC#CCC(F)(F)F; [C]#CCN(C)C + [CH2]C(F)(F)F; 124.9
- mercapto: CN(C)CC#CCS; [C]#CCN(C)C + [CH2]S; 115.8
- acetamido: CC(=O)NCC#CCN(C)C; [CH2]NC(C)=O + [C]#CCN(C)C; 115.4
- methylsulfonyl: CN(C)CC#CCS(C)(=O)=O; [C]#CCN(C)C + [CH2]S(C)(=O)=O; 125.8
- phenyl: CN(C)CC#CCc1ccccc1; [C]#CCN(C)C + [CH2]c1ccccc1; 110.8
- tert-butyl: CN(C)CC#CCC(C)(C)C; [C]#CCN(C)C + [CH2]C(C)(C)C; 125.6
- amino: CN(C)CC#CCN; [C]#CCN(C)C + [CH2]N; 115.6
- methylthio: CSCC#CCN(C)C; [CH2]SC + [C]#CCN(C)C; 115.5
- fluoro: CN(C)CC#CCF; [C]#CCN(C)C + [CH2]F; 122.2
- methoxy: COCC#CCN(C)C; [CH2]OC + [C]#CCN(C)C; 118.4
- benzyl: CN(C)CC#CCCc1ccccc1; [C]#CCN(C)C + [CH2]Cc1ccccc1; 124.9
- carboxy: CN(C)CC#CCC(=O)O; [C]#CCN(C)C + [CH2]C(=O)O; 118.0
- H: CC#CCN(C)C; [CH3] + [C]#CCN(C)C; 124.6
- vinyl: C=CCC#CCN(C)C; [CH2]C=C + [C]#CCN(C)C; 109.1
- acetoxy: CC(=O)OCC#CCN(C)C; [CH2]OC(C)=O + [C]#CCN(C)C; 120.8
- methoxycarbonyl: COC(=O)CC#CCN(C)C; [CH2]C(=O)OC + [C]#CCN(C)C; 117.5
- ethyl: CCCC#CCN(C)C; [CH2]CC + [C]#CCN(C)C; 124.1
- nitro: CN(C)CC#CC[N+](=O)[O-]; [C]#CCN(C)C + [CH2][N+](=O)[O-]; 120.5
- cyano: CN(C)CC#CCC#N; [C]#CCN(C)C + [CH2]C#N; 113.3
- acetyl: CC(=O)CC#CCN(C)C; [CH2]C(C)=O + [C]#CCN(C)C; 117.3
- chloro: CN(C)CC#CCCl; [C]#CCN(C)C + [CH2]Cl; 119.3
- methyl: CCC#CCN(C)C; [CH2]C + [C]#CCN(C)C; 123.2